## Geometry of CC(C)(C)[C@@H]1CCC[C@H]([N+](=O)[O-])O1, C9H17NO3, calculated (gas phase, Å, at the energy minimum)

30
CC(C)(C)[C@@H]1CCC[C@H]([N+](=O)[O-])O1 C9H17NO3
C 2.48 -1.24 0.10
H 0.30 3.35 0.61
C -1.72 0.97 -0.77
O -1.07 -0.12 -0.24
N -3.20 0.68 -0.70
H -1.52 1.09 -1.84
H 0.65 0.18 -1.34
H 0.88 -0.97 2.31
C 0.06 2.48 -0.00
H 0.39 2.71 -1.02
C 0.36 0.02 -0.29
H 0.94 -3.36 -0.55
H -0.58 -1.71 1.64
H 0.89 -2.67 1.84
C 0.48 -2.41 -0.81
H 0.78 -2.17 -1.84
H 1.86 1.38 0.42
C -1.45 2.25 -0.00
C 0.78 1.24 0.51
H -0.60 -2.52 -0.78
H 2.82 -0.92 -0.88
H 2.88 -0.55 0.85
H -1.99 3.08 -0.46
H 2.91 -2.22 0.30
H -1.81 2.11 1.02
O -3.61 -0.10 0.14
C 0.95 -1.32 0.16
O -3.89 1.32 -1.48
C 0.50 -1.68 1.57
H 0.55 1.08 1.56

Rotational constants (GHz): 1.329, 0.535, 0.440